Bond strengths, computed (isolated molecules, 298.15 K, some bonds left out, ±2 kJ/mol)

**COC(=O)N1CCN(Br)CC1**

{"bond": "C-O", "radicals_formed": "[CH3] + [O]C(=O)N1CCN(Br)CC1", "bond_dissociation_enthalpy_kj_per_mol": 359.4}
{"bond": "C-O", "radicals_formed": "C[O] + O=[C]N1CCN(Br)CC1", "bond_dissociation_enthalpy_kj_per_mol": 411.7}
{"bond": "C-N", "radicals_formed": "CO[C]=O + BrN1CC[N]CC1", "bond_dissociation_enthalpy_kj_per_mol": 407.4}
{"bond": "Br-N", "radicals_formed": "COC(=O)N1CC[N]CC1 + [Br]", "bond_dissociation_enthalpy_kj_per_mol": 202.3}
{"bond": "C-H", "radicals_formed": "[CH2]OC(=O)N1CCN(Br)CC1 + [H]", "bond_dissociation_enthalpy_kj_per_mol": 415.7}
{"bond": "C-H", "radicals_formed": "COC(=O)N1[CH]CN(Br)CC1 + [H]", "bond_dissociation_enthalpy_kj_per_mol": 396.0}

**C#CCC(N)[SiH3]**

{"bond": "C-C", "radicals_formed": "[C]#C + [CH2]C(N)[SiH3]", "bond_dissociation_enthalpy_kj_per_mol": 515.6}
{"bond": "C-C", "radicals_formed": "C#C[CH2] + N[CH][SiH3]", "bond_dissociation_enthalpy_kj_per_mol": 273.4}
{"bond": "C-N", "radicals_formed": "C#CC[CH][SiH3] + [NH2]", "bond_dissociation_enthalpy_kj_per_mol": 341.1}
{"bond": "C-Si", "radicals_formed": "C#CC[CH]N + [SiH3]", "bond_dissociation_enthalpy_kj_per_mol": 314.1}
{"bond": "C-H", "radicals_formed": "[C]#CCC(N)[SiH3] + [H]", "bond_dissociation_enthalpy_kj_per_mol": 556.5}
{"bond": "C-H", "radicals_formed": "C#C[CH]C(N)[SiH3] + [H]", "bond_dissociation_enthalpy_kj_per_mol": 367.5}
{"bond": "C-H", "radicals_formed": "C#CC[C](N)[SiH3] + [H]", "bond_dissociation_enthalpy_kj_per_mol": 358.6}
{"bond": "N-H", "radicals_formed": "C#CCC([NH])[SiH3] + [H]", "bond_dissociation_enthalpy_kj_per_mol": 405.8}
{"bond": "Si-H", "radicals_formed": "C#CCC(N)[SiH2] + [H]", "bond_dissociation_enthalpy_kj_per_mol": 387.1}

**O=CC(CC1CO1)[N+](=O)[O-]**

{"bond": "C-C", "radicals_formed": "[CH]=O + O=[N+]([O-])[CH]CC1CO1", "bond_dissociation_enthalpy_kj_per_mol": 323.2}
{"bond": "C-C", "radicals_formed": "O=C[CH][N+](=O)[O-] + [CH2]C1CO1", "bond_dissociation_enthalpy_kj_per_mol": 348.8}
{"bond": "C-C", "radicals_formed": "[CH2]C(C=O)[N+](=O)[O-] + [CH]1CO1", "bond_dissociation_enthalpy_kj_per_mol": 407.5}
{"bond": "C-H", "radicals_formed": "O=[C]C(CC1CO1)[N+](=O)[O-] + [H]", "bond_dissociation_enthalpy_kj_per_mol": 381.8}
{"bond": "C-H", "radicals_formed": "O=C[C](CC1CO1)[N+](=O)[O-] + [H]", "bond_dissociation_enthalpy_kj_per_mol": 377.6}
{"bond": "C-H", "radicals_formed": "O=CC([CH]C1CO1)[N+](=O)[O-] + [H]", "bond_dissociation_enthalpy_kj_per_mol": 414.0}
{"bond": "C-H", "radicals_formed": "O=CC(C[C]1CO1)[N+](=O)[O-] + [H]", "bond_dissociation_enthalpy_kj_per_mol": 434.6}
{"bond": "C-H", "radicals_formed": "O=CC(CC1[CH]O1)[N+](=O)[O-] + [H]", "bond_dissociation_enthalpy_kj_per_mol": 437.8}
{"bond": "C-N", "radicals_formed": "O=C[CH]CC1CO1 + O=[N+][O-]", "bond_dissociation_enthalpy_kj_per_mol": 205.1}

**O=C(CO)OCO**

{"bond": "C-C", "radicals_formed": "O=[C]OCO + [CH2]O", "bond_dissociation_enthalpy_kj_per_mol": 382.8}
{"bond": "C-O", "radicals_formed": "[CH2]C(=O)OCO + [OH]", "bond_dissociation_enthalpy_kj_per_mol": 378.3}
{"bond": "C-O", "radicals_formed": "O=[C]CO + [O]CO", "bond_dissociation_enthalpy_kj_per_mol": 419.5}
{"bond": "C-O", "radicals_formed": "[O]C(=O)CO + [CH2]O", "bond_dissociation_enthalpy_kj_per_mol": 401.0}
{"bond": "C-O", "radicals_formed": "[CH2]OC(=O)CO + [OH]", "bond_dissociation_enthalpy_kj_per_mol": 421.8}
{"bond": "C-H", "radicals_formed": "O=C([CH]O)OCO + [H]", "bond_dissociation_enthalpy_kj_per_mol": 352.5}
{"bond": "O-H", "radicals_formed": "[O]CC(=O)OCO + [H]", "bond_dissociation_enthalpy_kj_per_mol": 458.2}
{"bond": "C-H", "radicals_formed": "O=C(CO)O[CH]O + [H]", "bond_dissociation_enthalpy_kj_per_mol": 412.3}
{"bond": "O-H", "radicals_formed": "[O]COC(=O)CO + [H]", "bond_dissociation_enthalpy_kj_per_mol": 449.5}

**COC(=O)C(=O)CCC(=O)[SiH3]**

{"bond": "C-O", "radicals_formed": "C[O] + O=[C]C(=O)CCC(=O)[SiH3]", "bond_dissociation_enthalpy_kj_per_mol": 407.1}
{"bond": "C-C", "radicals_formed": "CO[C]=O + O=[C]CCC(=O)[SiH3]", "bond_dissociation_enthalpy_kj_per_mol": 340.4}
{"bond": "C-C", "radicals_formed": "COC(=O)[C]=O + [CH2]CC(=O)[SiH3]", "bond_dissociation_enthalpy_kj_per_mol": 361.7}
{"bond": "C-C", "radicals_formed": "[CH2]C(=O)C(=O)OC + [CH2]C(=O)[SiH3]", "bond_dissociation_enthalpy_kj_per_mol": 322.0}
{"bond": "C-C", "radicals_formed": "[CH2]CC(=O)C(=O)OC + O=[C][SiH3]", "bond_dissociation_enthalpy_kj_per_mol": 318.3}
{"bond": "C-Si", "radicals_formed": "COC(=O)C(=O)CC[C]=O + [SiH3]", "bond_dissociation_enthalpy_kj_per_mol": 299.3}
{"bond": "C-H", "radicals_formed": "[CH2]OC(=O)C(=O)CCC(=O)[SiH3] + [H]", "bond_dissociation_enthalpy_kj_per_mol": 416.2}
{"bond": "C-H", "radicals_formed": "COC(=O)C(=O)[CH]CC(=O)[SiH3] + [H]", "bond_dissociation_enthalpy_kj_per_mol": 386.5}
{"bond": "C-H", "radicals_formed": "COC(=O)C(=O)C[CH]C(=O)[SiH3] + [H]", "bond_dissociation_enthalpy_kj_per_mol": 385.8}
{"bond": "Si-H", "radicals_formed": "COC(=O)C(=O)CCC(=O)[SiH2] + [H]", "bond_dissociation_enthalpy_kj_per_mol": 373.5}

**CC(CCF)OP(=O)(O)O**

{"bond": "C-C", "radicals_formed": "[CH3] + O=P(O)(O)O[CH]CCF", "bond_dissociation_enthalpy_kj_per_mol": 384.1}
{"bond": "C-C", "radicals_formed": "C[CH]OP(=O)(O)O + [CH2]CF", "bond_dissociation_enthalpy_kj_per_mol": 385.5}
{"bond": "C-C", "radicals_formed": "[CH2]C(C)OP(=O)(O)O + [CH2]F", "bond_dissociation_enthalpy_kj_per_mol": 396.6}
{"bond": "C-F", "radicals_formed": "[CH2]CC(C)OP(=O)(O)O + [F]", "bond_dissociation_enthalpy_kj_per_mol": 477.6}
{"bond": "C-O", "radicals_formed": "C[CH]CCF + [O]P(=O)(O)O", "bond_dissociation_enthalpy_kj_per_mol": 404.3}
{"bond": "O-P", "radicals_formed": "CC([O])CCF + O=[P](O)O", "bond_dissociation_enthalpy_kj_per_mol": 481.8}
{"bond": "O-P", "radicals_formed": "CC(CCF)O[P](=O)O + [OH]", "bond_dissociation_enthalpy_kj_per_mol": 519.9}
{"bond": "C-H", "radicals_formed": "[CH2]C(CCF)OP(=O)(O)O + [H]", "bond_dissociation_enthalpy_kj_per_mol": 431.9}
{"bond": "C-H", "radicals_formed": "C[C](CCF)OP(=O)(O)O + [H]", "bond_dissociation_enthalpy_kj_per_mol": 412.3}
{"bond": "C-H", "radicals_formed": "CC([CH]CF)OP(=O)(O)O + [H]", "bond_dissociation_enthalpy_kj_per_mol": 420.9}
{"bond": "C-H", "radicals_formed": "CC(C[CH]F)OP(=O)(O)O + [H]", "bond_dissociation_enthalpy_kj_per_mol": 423.9}
{"bond": "O-H", "radicals_formed": "CC(CCF)OP([O])(=O)O + [H]", "bond_dissociation_enthalpy_kj_per_mol": 485.3}